Calculated isomers (isolated molecules, 298.15 K)

C11H18 (±0.2 kcal/mol):

{"isomer": "C=C(C)[C@@H]1C[C@@H]2CCC[C@H]1C2", "relative_enthalpy_kcal_per_mol": 0.6}
{"isomer": "C=C(C)[C@@H]1C[C@H]2CCC[C@@H]1C2", "relative_enthalpy_kcal_per_mol": 0.0}

C14H16O (±0.2 kcal/mol):

{"isomer": "CC(=O)[C@@H]1C[C@@H]1/C=C\\Cc1ccccc1", "relative_enthalpy_kcal_per_mol": 2.0}
{"isomer": "CC(=O)[C@@H]1C[C@@H]1/C=C/Cc1ccccc1", "relative_enthalpy_kcal_per_mol": 1.4}
{"isomer": "CC(=O)[C@@H]1C[C@H]1/C=C\\Cc1ccccc1", "relative_enthalpy_kcal_per_mol": 1.1}
{"isomer": "CC(=O)[C@@H]1C[C@H]1/C=C/Cc1ccccc1", "relative_enthalpy_kcal_per_mol": 0.0}

C4H4ClF3O (±0.19 kcal/mol):

{"isomer": "O[C@@H](/C=C/Cl)C(F)(F)F", "relative_enthalpy_kcal_per_mol": 0.0}
{"isomer": "O[C@@H](/C=C\\Cl)C(F)(F)F", "relative_enthalpy_kcal_per_mol": 0.0}

C17H13Br (±0.8 kcal/mol):

{"isomer": "Brc1ccc2cccc(Cc3ccccc3)c2c1", "relative_enthalpy_kcal_per_mol": 0.1}
{"isomer": "Brc1cccc2ccc(Cc3ccccc3)cc12", "relative_enthalpy_kcal_per_mol": 0.0}